Calculated enthalpies of isomers (gas phase, 298.15 K)

C17H24N2O2Si (±0.04 eV)

isomer: enthalpy above the lowest of these (eV)
C[Si](C)(CCO)c1ccccc1CNCOc1cccnc1: 0.000
C[Si@@](CC#C[C@H]1C[C@H]2COC[C@H]2C1)(CCO)c1ccnnc1: 2.370

C16H15NO (±0.012 eV)

N#Cc1ccc([C@@H]2CC[C@H](c3ccco3)C2)cc1: 0.000
N#Cc1ccc([C@@H]2CC[C@@H](c3ccco3)C2)cc1: 0.008

C6H11NOS (±0.008 eV)

COC/N=C/C=C/SC: 0.000
COC/N=C/C=C\SC: 0.023
COC/N=C\C=C\SC: 0.127
COC/N=C\C=C/SC: 0.169